Bonds broken and formed, calculated (gas phase, 298.15 K, bond dissociation enthalpies in kJ/mol, ±2 kJ/mol)

NC(=O)CNC(=O)CC(N)=O + Cl (hydrogen chloride) → NCl + NC(=O)CC(=O)NCC=O
Broken: N-C in NC(=O)CNC(=O)CC(N)=O 424.1, Cl-H in Cl (hydrogen chloride) 431.1
Formed: N-Cl in NCl 256.4, C-H in NC(=O)CC(=O)NCC=O 381.4
ΔH = 855.2 - 637.8 = 217.4 kJ/mol

CC(C)c1ccccc1 (isopropylbenzene) + Cl (hydrogen chloride) → CC(Cl)c1ccccc1 + C (methane)
Broken: C-C in CC(C)c1ccccc1 (isopropylbenzene) 320.2, Cl-H in Cl (hydrogen chloride) 431.1
Formed: C-Cl in CC(Cl)c1ccccc1 302.9, C-H in C (methane) 438.0
ΔH = 751.3 - 740.9 = 10.4 kJ/mol